Calculated enthalpies of isomers (isolated molecules, 298.15 K)

C7H9NO2Si (±0.009 eV):

isomer	relative enthalpy (eV)
C#CC[C@@H]1C(=O)NC(=O)[C@H]1[SiH3]	0.000
C#CC[C@@H]1C(=O)NC(=O)[C@@H]1[SiH3]	0.070

C6H8ClN (±0.008 eV):

isomer	relative enthalpy (eV)
CC#CC/N=C/CCl	0.000
CC#CC/N=C\CCl	0.124

C7H10N2O2 (±0.02 eV):

isomer	relative enthalpy (eV)
CCNC(=O)Nc1ccco1	0.000
N#C[C@@H](N)C(=O)OCC1CC1	1.157
C#CCNC(=O)NCC(C)=O	1.211